Electron affinities of radicals (calculated, gas phase, 298.15 K, ±0.5 kcal/mol)

radical                           anion                              electron affinity (kcal/mol)
O=C[C]1CCC(=O)N1                  O=C[C-]1CCC(=O)N1                  38.9
O=C[CH]Nc1cccc(Cl)c1              O=C[CH-]Nc1cccc(Cl)c1              40.9
FC(F)(F)C1C[N]c2ccccc2C1          FC(F)(F)C1C[N-]c2ccccc2C1          42.1
O=CC1C[CH]C(=O)N1                 O=CC1C[CH-]C(=O)N1                 43.0
CCc1cccc(S(=O)(=O)N[CH]C(N)=O)c1  CCc1cccc(S(=O)(=O)N[CH-]C(N)=O)c1  45.9
C=CCCC([O])C=C                    C=CCCC([O-])C=C                    51.2
CN(C)N1CCOC([S])C1                CN(C)N1CCOC([S-])C1                53.0
CC[CH]C(=O)c1cccc(S(C)(=O)=O)c1   CC[CH-]C(=O)c1cccc(S(C)(=O)=O)c1   54.4
O=CC[N]c1cccc(Cl)c1               O=CC[N-]c1cccc(Cl)c1               54.5
COC(C)([O])B(O)O                  COC(C)([O-])B(O)O                  57.2
[CH2]S(=O)(=O)c1cccc(C(=O)CCC)c1  [CH2-]S(=O)(=O)c1cccc(C(=O)CCC)c1  59.8
NS(=O)(=O)c1cc(CC[O])cnc1Cl       NS(=O)(=O)c1cc(CC[O-])cnc1Cl       60.6
O=CC1CCC(=O)[N]1                  O=CC1CCC(=O)[N-]1                  71.2
COC(C)(O)B([O])O                  COC(C)(O)B([O-])O                  73.6
CCc1cccc(S(=O)(=O)NCC([NH])=O)c1  CCc1cccc(S(=O)(=O)NCC([NH-])=O)c1  79.4
CCc1cccc(S(=O)(=O)[N]CC(N)=O)c1   CCc1cccc(S(=O)(=O)[N-]CC(N)=O)c1   83.1
[NH]S(=O)(=O)c1cc(CCO)cnc1Cl      [NH-]S(=O)(=O)c1cc(CCO)cnc1Cl      89.6
[O]C(=O)c1cnc([N+](=O)[O-])cn1    O=C([O-])c1cnc([N+](=O)[O-])cn1    100.2